# Electron affinities of radicals, computed (gas phase, 298.15 K, machine-learned potential, ±0.02 eV)

radical                     anion                        electron affinity (eV)
COC1(CC[O])CCCC(Cl)C(CO)C1  COC1(CC[O-])CCCC(Cl)C(CO)C1  2.362
COC1(CCO)CCCC(Cl)C(C[O])C1  COC1(CCO)CCCC(Cl)C(C[O-])C1  2.401
N#Cc1cc(C([O])=O)n[nH]1     N#Cc1cc(C(=O)[O-])n[nH]1     3.959
N#CC1=CC(C(=O)O)=N[N]1      N#Cc1cc(C(=O)O)n[n-]1        4.726